A distorted molecule: calculated positions (Å), displacements from the relaxed shape (Å), forces (kcal/mol/Å, ±0.2) and work on the way back, half of force times distance (kcal/mol); atoms in the order of the SMILES, hydrogens last

OCC[C@@H]1CCC=C1[C@@H]1CO1:

atom x y z dx dy dz Fx Fy Fz work
O1 -0.282 2.061 0.656 0.007 -0.042 -0.051 23.3 7.4 8.9 0.3
C2 0.614 1.582 1.675 0.032 0.008 -0.010 -60.9 -8.4 21.7 1.1
C3 0.619 0.079 1.789 0.016 0.027 0.041 -50.1 -0.4 -32.5 1.1
C4 0.798 -0.640 0.470 -0.010 0.039 0.053 17.6 -38.4 -31.3 1.7
C5 1.890 -0.155 -0.528 -0.039 -0.018 -0.043 43.8 11.2 53.9 2.1
C6 1.487 -0.547 -1.923 -0.019 -0.049 -0.004 25.5 18.7 -38.8 0.6
C7 0.027 -0.603 -1.857 0.016 -0.005 -0.054 -26.2 -16.3 110.6 3.2
C8 -0.326 -0.690 -0.487 0.052 -0.006 0.041 -43.3 20.4 -79.1 2.8
C9 -1.745 -0.881 -0.069 0.018 0.022 -0.005 -14.5 -7.1 -4.9 0.2
C10 -2.909 -0.239 -0.736 -0.012 -0.019 -0.057 86.8 32.0 12.1 1.2
O11 -2.511 0.167 0.585 -0.097 -0.041 -0.017 23.3 11.6 -0.7 1.4
H12 -1.147 1.655 0.727 -0.024 0.039 -0.020 -5.3 -9.1 6.5 0.2
H13 1.569 1.928 1.412 -0.005 -0.026 -0.028 27.5 16.8 -3.8 0.2
H14 0.298 1.922 2.701 -0.034 -0.035 0.021 11.4 7.6 -21.9 0.6
H15 1.375 -0.228 2.427 -0.028 0.005 -0.009 35.7 -11.0 32.9 0.7
H16 -0.346 -0.281 2.231 -0.018 0.019 0.031 16.0 8.4 -5.7 0.2
H17 1.005 -1.716 0.699 -0.013 0.011 0.031 0.4 12.0 2.4 -0.1
H18 1.887 0.956 -0.417 -0.068 0.008 -0.019 7.9 -18.6 -7.8 0.3
H19 2.894 -0.595 -0.191 -0.017 -0.068 0.026 -26.6 21.3 -15.8 0.7
H20 1.780 0.216 -2.681 -0.049 -0.028 -0.031 3.6 -10.4 12.4 0.1
H21 1.973 -1.476 -2.242 0.051 -0.017 -0.008 -6.0 -1.5 0.9 0.1
H22 -0.686 -0.634 -2.642 -0.031 0.013 0.011 -6.6 -2.1 -13.4 0.0
H23 -1.930 -1.847 0.413 0.027 -0.004 -0.030 -1.3 5.2 -3.1 0.0
H24 -3.798 -0.653 -0.653 0.080 0.023 0.003 -91.2 -52.5 -4.0 4.3
H25 -2.802 0.483 -1.531 -0.096 0.007 -0.045 9.2 3.2 0.3 0.4

Sum of the work: 23.2 kcal/mol. Energy above the relaxed shape: 23.2 kcal/mol